Isomers, calculated (gas phase, 298.15 K):

**C8H13NO3 (±0.2 kcal/mol)**

| isomer | ΔH relative to the lowest isomer listed (kcal/mol) |
| --- | --- |
| CC(=O)OC/C=C/C(=O)CCN | 0.0 |
| CC(=O)OC/C=C\C(=O)CCN | 1.3 |

**C12H12OS (±0.2 kcal/mol)**

| isomer | ΔH relative to the lowest isomer listed (kcal/mol) |
| --- | --- |
| C=C/C=C(\S)C(=O)c1ccc(C)cc1 | 0.0 |
| C=C/C=C(/S)C(=O)c1ccc(C)cc1 | 3.5 |

**C4H10ClNO2 (±0.18 kcal/mol)**

| isomer | ΔH relative to the lowest isomer listed (kcal/mol) |
| --- | --- |
| NC[C@H](O)[C@@H](O)CCl | 0.0 |
| NC[C@H](O)[C@H](O)CCl | 0.6 |

**C12H22Si (±0.2 kcal/mol)**

| isomer | ΔH relative to the lowest isomer listed (kcal/mol) |
| --- | --- |
| C[Si](C)(C)[C@H]1C=CCC[C@@H]1C1CC1 | 0.0 |
| C[Si](C)(C)[C@H]1C=CCC[C@H]1C1CC1 | 0.8 |

**C5H9NO3 (±0.4 kcal/mol)**

| isomer | ΔH relative to the lowest isomer listed (kcal/mol) |
| --- | --- |
| O=C(O)N1CCCOC1 | 0.0 |
| COC(=O)N1CCOC1 | 15.6 |

**C16H16BrF (±0.8 kcal/mol)**

| isomer | ΔH relative to the lowest isomer listed (kcal/mol) |
| --- | --- |
| Cc1ccc([C@H](Br)CCc2ccc(F)cc2)cc1 | 0.0 |
| Fc1ccc(CC[C@H](Br)Cc2ccccc2)cc1 | 0.8 |
| Fc1ccc([C@H](Br)CCCc2ccccc2)cc1 | 2.9 |

**C7H15NOSi (±0.2 kcal/mol)**

| isomer | ΔH relative to the lowest isomer listed (kcal/mol) |
| --- | --- |
| C/C=N/C(=O)C[Si](C)(C)C | 0.0 |
| C/C=N\C(=O)C[Si](C)(C)C | 1.5 |

**C5H8BrN (±0.3 kcal/mol)**

| isomer | ΔH relative to the lowest isomer listed (kcal/mol) |
| --- | --- |
| CC(C)(Br)CC#N | 0.0 |
| C[C@H](Br)CCC#N | 1.7 |
| CC(C)(C#N)CBr | 3.4 |
| C[C@H](C#N)CCBr | 3.5 |